## Electron affinities of radicals (calculated, isolated molecules, 298.15 K, ±0.02 eV)

| radical | anion | electron affinity (eV) |
| --- | --- | --- |
| CCC1O[C]1C(=O)OC | CCC1O[C-]1C(=O)OC | 1.488 |
| COC(=O)C1CCC[C](C(N)=O)C1 | COC(=O)C1CCC[C-](C(N)=O)C1 | 1.533 |
| CCc1cccc(C[CH]C=O)c1 | CCc1cccc(C[CH-]C=O)c1 | 1.991 |
| COC(=O)[C]1CCCC(C(N)=O)C1 | COC(=O)[C-]1CCCC(C(N)=O)C1 | 2.091 |
| [NH]c1cccc(S(=O)(=O)NCCN)c1 | [NH-]c1cccc(S(=O)(=O)NCCN)c1 | 2.288 |
| COC(=O)C1CCCC(C([NH])=O)C1 | COC(=O)C1CCCC(C([NH-])=O)C1 | 3.027 |
| NCC[N]S(=O)(=O)c1cccc(N)c1 | NCC[N-]S(=O)(=O)c1cccc(N)c1 | 3.219 |